Deprotonation enthalpy by substituent, calculated (isolated molecules, 298.15 K, ±0.02 eV)

| substituent | molecule | product | deprotonation enthalpy (eV) |
| --- | --- | --- | --- |
| nitro | CC(=O)OOC(=O)C[N+](=O)[O-] | CC(=O)OOC(=O)[CH-][N+](=O)[O-] | 14.148 |
| acetyl | CC(=O)CC(=O)OOC(C)=O | CC(=O)[CH-]C(=O)OOC(C)=O | 14.398 |
| 4-pyridyl | CC(=O)OOC(=O)Cc1ccncc1 | CC(=O)OOC(=O)[CH-]c1ccncc1 | 14.455 |
| methoxycarbonyl | COC(=O)CC(=O)OOC(C)=O | COC(=O)[CH-]C(=O)OOC(C)=O | 14.545 |
| cyanomethyl | CC(=O)OOC(=O)CCC#N | CC(=O)OOC(=O)[CH-]CC#N | 14.954 |
| dimethylphosphino | CC(=O)OOC(=O)CP(C)C | CC(=O)OOC(=O)[CH-]P(C)C | 15.060 |
| acetamido | CC(=O)NCC(=O)OOC(C)=O | CC(=O)N[CH-]C(=O)OOC(C)=O | 15.155 |
| acetoxy | CC(=O)OCC(=O)OOC(C)=O | CC(=O)O[CH-]C(=O)OOC(C)=O | 15.211 |